## Bond dissociation enthalpies of COC(=O)C1CCC(N)NC1 (calculated, gas phase, 298.15 K, from a machine-learned potential, ±0.5 kcal/mol)

bond: radicals formed | bond dissociation enthalpy (kcal/mol)
- C-O: methyl radical, [CH3] + NC1CCC(C([O])=O)CN1 | 87.1
- C-O: methoxy radical, C[O] + NC1CCC([C]=O)CN1 | 100.0
- C-C: CO[C]=O + NC1CC[CH]CN1 | 93.8
- C-N: COC(=O)C1CC[CH]NC1 + amino radical, [NH2] | 83.2
- C-H: [CH2]OC(=O)C1CCC(N)NC1 + hydrogen atom, [H] | 99.3
- C-H: COC(=O)[C]1CCC(N)NC1 + hydrogen atom, [H] | 93.3
- C-H: COC(=O)C1[CH]CC(N)NC1 + hydrogen atom, [H] | 99.8
- C-H: COC(=O)C1C[CH]C(N)NC1 + hydrogen atom, [H] | 101.0
- C-H: COC(=O)C1CC[C](N)NC1 + hydrogen atom, [H] | 91.4
- N-H: COC(=O)C1CCC([NH])NC1 + hydrogen atom, [H] | 101.9
- N-H: COC(=O)C1CCC(N)[N]C1 + hydrogen atom, [H] | 95.4
- C-H: COC(=O)C1[CH]NC(N)CC1 + hydrogen atom, [H] | 93.7